Vibrations, computed (isolated molecules, harmonic):

**CC(C)[C@@]1(N(O)/C=N\O)CCC[C@H](C)C1, C11H22N2O2**

Harmonic vibrations (cm^-1): 63, 83, 92, 116, 130, 173, 189, 220, 230, 237, 248, 267, 294, 311, 318, 336, 347, 368, 380, 416, 424, 444, 450, 480, 500, 542, 587, 592, 668, 794, 820, 863, 868, 874, 899, 900, 911, 921, 933, 967, 972, 977, 999, 1014, 1068, 1071, 1106, 1120, 1125, 1156, 1172, 1194, 1199, 1230, 1244, 1259, 1305, 1314, 1328, 1338, 1346, 1353, 1376, 1381, 1381, 1395, 1396, 1405, 1412, 1414, 1423, 1467, 1483, 1488, 1493, 1499, 1503, 1505, 1506, 1507, 1518, 1526, 1695, 3002, 3022, 3024, 3026, 3036, 3040, 3043, 3047, 3054, 3067, 3082, 3087, 3101, 3106, 3109, 3112, 3115, 3133, 3151, 3211, 3707, 3857
Zero-point energy: 867.6 kJ/mol
Entropy at 298.15 K (vibrations below 60 cm^-1 counted as 60): 519.2 J/(mol K)
Rotational constants (GHz): 0.816, 0.437, 0.374

**CC(C)[C@@H]1CCC[C@H](C)CC1, C11H22**

Harmonic vibrations (cm^-1): 57, 88, 145, 165, 191, 226, 237, 244, 250, 278, 326, 333, 364, 387, 437, 475, 488, 547, 564, 739, 797, 834, 868, 880, 889, 911, 929, 958, 971, 993, 1008, 1036, 1046, 1062, 1097, 1107, 1110, 1131, 1174, 1198, 1212, 1227, 1239, 1257, 1279, 1313, 1322, 1327, 1344, 1346, 1365, 1373, 1392, 1396, 1404, 1407, 1408, 1415, 1418, 1426, 1482, 1487, 1491, 1494, 1497, 1503, 1505, 1507, 1514, 1514, 1516, 2994, 3000, 3007, 3008, 3013, 3017, 3021, 3024, 3026, 3027, 3036, 3050, 3054, 3062, 3067, 3072, 3097, 3099, 3105, 3107, 3110, 3113
Zero-point energy: 819.6 kJ/mol
Entropy at 298.15 K (vibrations below 60 cm^-1 counted as 60): 447.0 J/(mol K)
Rotational constants (GHz): 2.047, 0.616, 0.546